**Enthalpies of isomers, computed (gas phase, 298.15 K)**

C20H23NSi (±4 kJ/mol)

| isomer | relative enthalpy (kJ/mol) |
| --- | --- |
| C[Si](C)(C)c1cccc2c(CCc3ccncc3)cccc12 | 0.0 |
| C[C@H](C[Si](C)(C)c1nccc2ccccc12)c1ccccc1 | 10.5 |

C6H7F3O2Si (±0.9 kJ/mol)

| isomer | relative enthalpy (kJ/mol) |
| --- | --- |
| C=C/C=C(\[SiH3])C(=O)OC(F)(F)F | 0.0 |
| C=C/C=C(/[SiH3])C(=O)OC(F)(F)F | 2.7 |

C3H6BrNOS (±0.7 kJ/mol)

| isomer | relative enthalpy (kJ/mol) |
| --- | --- |
| CSC/C(Br)=N/O | 0.0 |
| CSC/C(Br)=N\O | 11.3 |

C13H22N2O4S (±1.3 kJ/mol)

| isomer | relative enthalpy (kJ/mol) |
| --- | --- |
| O=S(=O)([C@H]1CCCN1)[C@H]1C[C@@H]2CO[C@H]3NCCC[C@@]23O1 | 0.0 |
| O=S(=O)([C@H]1CCCN1)[C@H]1C[C@H]2CO[C@H]3NCCC[C@]23O1 | 31.7 |
| O=S(=O)([C@H]1CCCN1)[C@H]1C[C@H]2CO[C@H]3NCCC[C@@]23O1 | 67.1 |
| O=S(=O)([C@H]1CCCN1)[C@H]1C[C@@H]2CO[C@H]3NCCC[C@]23O1 | 195.4 |

C7H8O2 (±0.8 kJ/mol)

| isomer | relative enthalpy (kJ/mol) |
| --- | --- |
| C#CC/C=C/OC(C)=O | 0.0 |
| C#CC/C=C\OC(C)=O | 0.2 |

C17H23NO3 (±4 kJ/mol)

| isomer | relative enthalpy (kJ/mol) |
| --- | --- |
| NC(=O)c1ccccc1[C@H](O)[C@@H]1CC[C@H]2CCCO[C@@H]2C1 | 0.0 |
| CC(=O)Nc1cccc([C@H](C)[C@@H]2COC[C@@H](C)C2)c1C=O | 39.8 |
| NC(=O)[C@H]1CC[C@](OCC2CCC2)(Oc2ccccc2)C1 | 122.3 |
| CCO[C@H]1C[C@@H]2C[C@H](OCC)[C@@]21C(=O)Nc1ccccc1 | 225.9 |